Conformers (calculated, isolated molecules, atoms numbered as in the SMILES, hydrogens last, ±0.004 eV)

**C[S@](=O)/C=C/C=C\C=C/CC(=O)O**

| conformer | shape | relative energy (eV) |
| --- | --- | --- |
| 1 | C1-S2-C4-C5 118°; C4-C5-C6-C7 178°; C6-C7-C8-C9 -178°; C8-C9-C10-C11 -159°; C9-C10-C11-O12 -9° | 0.000 |
| 2 | C1-S2-C4-C5 118°; C4-C5-C6-C7 178°; C6-C7-C8-C9 -179°; C8-C9-C10-C11 150°; C9-C10-C11-O12 11° | 0.000 |
| 3 | C1-S2-C4-C5 119°; C4-C5-C6-C7 180°; C6-C7-C8-C9 -178°; C8-C9-C10-C11 -82°; C9-C10-C11-O12 105° | 0.005 |
| 4 | C1-S2-C4-C5 119°; C4-C5-C6-C7 179°; C6-C7-C8-C9 178°; C8-C9-C10-C11 96°; C9-C10-C11-O12 -111° | 0.007 |
| 5 | C1-S2-C4-C5 -120°; C4-C5-C6-C7 -179°; C6-C7-C8-C9 -178°; C8-C9-C10-C11 -152°; C9-C10-C11-O12 -8° | 0.074 |

**C[S@](=O)/C=C/C=C\C=C\CC(=O)O**

| conformer | shape | relative energy (eV) |
| --- | --- | --- |
| 1 | C1-S2-C4-C5 118°; C4-C5-C6-C7 179°; C6-C7-C8-C9 179°; C8-C9-C10-C11 -131°; C9-C10-C11-O12 -10° | 0.000 |
| 2 | C1-S2-C4-C5 118°; C4-C5-C6-C7 179°; C6-C7-C8-C9 180°; C8-C9-C10-C11 130°; C9-C10-C11-O12 13° | 0.001 |
| 3 | C1-S2-C4-C5 118°; C4-C5-C6-C7 179°; C6-C7-C8-C9 179°; C8-C9-C10-C11 -121°; C9-C10-C11-O12 128° | 0.023 |
| 4 | C1-S2-C4-C5 115°; C4-C5-C6-C7 165°; C6-C7-C8-C9 -47°; C8-C9-C10-C11 -98°; C9-C10-C11-O12 109°; hydrogen bond O13-H···O3 1.86 Å | 0.038 |
| 5 | C1-S2-C4-C5 -121°; C4-C5-C6-C7 -179°; C6-C7-C8-C9 179°; C8-C9-C10-C11 127°; C9-C10-C11-O12 14° | 0.083 |

**OB(O)c1ccc(-c2ccc(Cl)cc2)o1**

| conformer | shape | relative energy (eV) |
| --- | --- | --- |
| 1 | H16-O1-B2-O3 1°; O1-B2-O3-H17 -179°; O1-B2-C4-C5 2°; C6-C7-C8-C9 4° | 0.000 |
| 2 | H16-O1-B2-O3 -180°; O1-B2-O3-H17 0°; O1-B2-C4-C5 1°; C6-C7-C8-C9 4° | 0.090 |
| 3 | H16-O1-B2-O3 -180°; O1-B2-O3-H17 -180°; O1-B2-C4-C5 1°; C6-C7-C8-C9 4° | 0.101 |